A distorted molecule, computed positions (Å), displacements from the relaxed shape (Å), forces (meV/Å, ±9) and work on the way back, half of force times distance (meV). Atoms in the order of the SMILES, hydrogens last

# Fc1ccnc(-c2ccccc2)n1

| atom | x (Å) | y (Å) | z (Å) | dx (Å) | dy (Å) | dz (Å) | Fx (meV/Å) | Fy (meV/Å) | Fz (meV/Å) | work (meV) |
| --- | --- | --- | --- | --- | --- | --- | --- | --- | --- | --- |
| F1 | -2.325 | -0.564 | 3.418 | -0.050 | 0.026 | 0.027 | -39 | -228 | -86 | 3 |
| C2 | -1.992 | -0.901 | 2.184 | -0.027 | -0.041 | 0.056 | 2801 | 2719 | -861 | 118 |
| C3 | -2.652 | -1.818 | 1.469 | 0.042 | 0.008 | 0.017 | -3350 | -2507 | -568 | 85 |
| C4 | -2.299 | -2.027 | 0.078 | -0.007 | 0.004 | -0.067 | -1249 | 1417 | 7205 | 234 |
| N5 | -1.363 | -1.356 | -0.358 | -0.075 | 0.002 | 0.065 | 4023 | 1205 | -3918 | 277 |
| C6 | -0.639 | -0.528 | 0.382 | 0.027 | -0.072 | 0.044 | -9 | 2162 | 648 | 64 |
| C7 | 0.445 | 0.217 | -0.334 | -0.007 | -0.085 | -0.074 | 1787 | 3015 | 3726 | 272 |
| C8 | 1.150 | 1.317 | 0.493 | 0.011 | 0.060 | 0.001 | -4202 | -4626 | 649 | 162 |
| C9 | 2.119 | 1.970 | -0.089 | -0.070 | 0.003 | -0.014 | 2661 | 2209 | -1346 | 80 |
| C10 | 2.493 | 1.773 | -1.451 | -0.070 | 0.044 | -0.058 | 536 | -398 | 541 | 43 |
| C11 | 1.913 | 0.793 | -2.221 | 0.032 | 0.017 | -0.076 | -1547 | 1320 | 6219 | 250 |
| C12 | 0.920 | 0.031 | -1.592 | 0.090 | -0.034 | -0.008 | -2256 | -1409 | -1260 | 73 |
| N13 | -0.925 | -0.147 | 1.659 | 0.053 | 0.032 | 0.041 | -1570 | -2584 | -340 | 90 |
| H14 | -3.588 | -2.348 | 1.886 | -0.086 | 0.018 | -0.031 | 1830 | 889 | -504 | 63 |
| H15 | -2.777 | -2.744 | -0.399 | 0.014 | 0.018 | 0.077 | -2131 | -2927 | -2779 | 148 |
| H16 | 0.833 | 1.375 | 1.564 | -0.008 | -0.059 | 0.049 | 485 | 298 | -1244 | 41 |
| H17 | 2.682 | 2.706 | 0.486 | -0.033 | 0.001 | -0.027 | -104 | -97 | -215 | -5 |
| H18 | 3.372 | 2.292 | -1.785 | -0.009 | 0.011 | 0.048 | 6 | 380 | -361 | 7 |
| H19 | 2.137 | 0.623 | -3.142 | -0.032 | 0.034 | 0.028 | 1524 | -961 | -5465 | 117 |
| H20 | 0.295 | -0.683 | -2.155 | 0.004 | -0.008 | 0.000 | 804 | 121 | -40 | -1 |

Sum of the work: 2121 meV. Energy above the relaxed shape: 2104 meV